## Bond lengths and angles, calculated (gas phase, atoms numbered as in the SMILES, hydrogens last)

### COc1cnc(C)c(/C=N/c2nsc(NCO)n2)c1

bond     length (Å)
C1-O2    1.417
O2-C3    1.354
C3:C4    1.401
C4:N5    1.325
N5:C6    1.344
C6-C7    1.503
C6:C8    1.398
C8-C9    1.462
C9=N10   1.281
N10-C11  1.394
C11:N12  1.313
N12:S13  1.658
S13:C14  1.730
C14-N15  1.359
N15-C16  1.451
C16-O17  1.400
C14:N18  1.311
C8:C19   1.400
C19:C3   1.380
N18:C11  1.370

angle       value (degrees)
C1-O2-C3    116.2
O2-C3-C4    116.2
O2-C3-C19   125.7
C4-C3-C19   118.2
C3-C4-N5    123.7
C4-N5-C6    118.9
N5-C6-C7    115.9
N5-C6-C8    121.2
C7-C6-C8    122.9
C6-C8-C9    120.8
C6-C8-C19   119.7
C9-C8-C19   119.4
C8-C9-N10   121.2
C9-N10-C11  116.7

### COc1cnc(C)c(/C=N\c2nsc(NCO)n2)c1

bond     length (Å)
C1-O2    1.418
O2-C3    1.353
C3:C4    1.399
C4:N5    1.326
N5:C6    1.342
C6-C7    1.502
C6:C8    1.399
C8-C9    1.476
C9=N10   1.277
N10-C11  1.396
C11:N12  1.309
N12:S13  1.662
S13:C14  1.730
C14-N15  1.360
N15-C16  1.453
C16-O17  1.402
C14:N18  1.310
C8:C19   1.400
C19:C3   1.384
N18:C11  1.372

angle       value (degrees)
C1-O2-C3    116.3
O2-C3-C4    116.4
O2-C3-C19   125.4
C4-C3-C19   118.2
C3-C4-N5    123.5
C4-N5-C6    119.0
N5-C6-C7    116.4
N5-C6-C8    121.4
C7-C6-C8    122.2
C6-C8-C9    119.6
C6-C8-C19   119.4
C9-C8-C19   121.0
C8-C9-N10   128.5
C9-N10-C11  119.8

### COc1cnc(/C=C/[C@@H]2CCNC2)nn1

bond     length (Å)
C1-O2    1.431
O2-C3    1.337
C3:C4    1.413
C4:N5    1.304
N5:C6    1.362
C6-C7    1.462
C7=C8    1.337
C8-C9    1.490
C9-C10   1.555
C10-C11  1.532
C11-N12  1.461
N12-C13  1.458
C6:N14   1.325
N14:N15  1.346
N15:C3   1.310
C13-C9   1.535

angle       value (degrees)
C1-O2-C3    115.8
O2-C3-C4    117.3
O2-C3-N15   120.9
C4-C3-N15   121.9
C3-C4-N5    120.3
C4-N5-C6    115.6
N5-C6-C7    118.8
N5-C6-N14   125.2
C7-C6-N14   116.1
C6-C7-C8    123.8
C7-C8-C9    124.2
C8-C9-C10   113.3
C8-C9-C13   112.9
C10-C9-C13  103.1

### COc1cnc(CCC[C@@H]2C[C@H](NOC(=O)O)SN2)cc1O

bond     length (Å)
C1-O2    1.420
O2-C3    1.361
C3:C4    1.382
C4:N5    1.344
N5:C6    1.333
C6-C7    1.509
C7-C8    1.528
C8-C9    1.529
C9-C10   1.520
C10-C11  1.534
C11-C12  1.540
C12-N13  1.467
N13-O14  1.431
O14-C15  1.383
C15=O16  1.189
C15-O17  1.320
C12-S18  1.799
S18-N19  1.739
C6:C20   1.397
C20:C21  1.380
C21-O22  1.347
C21:C3   1.401
N19-C10  1.470

angle       value (degrees)
C1-O2-C3    116.4
O2-C3-C4    126.8
O2-C3-C21   114.8
C4-C3-C21   118.4
C3-C4-N5    123.1
C4-N5-C6    118.4
N5-C6-C7    117.5
N5-C6-C20   122.3
C7-C6-C20   120.2
C6-C7-C8    115.5
C7-C8-C9    115.5
C8-C9-C10   115.2
C9-C10-C11  113.4
C9-C10-N19  110.8

### COc1cnc(Cl)c(N(C)C)c1C#CSC

bond     length (Å)
C1-O2    1.418
O2-C3    1.353
C3:C4    1.383
C4:N5    1.341
N5:C6    1.308
C6-Cl7   1.734
C6:C8    1.414
C8-N9    1.398
N9-C10   1.450
N9-C11   1.452
C8:C12   1.403
C12-C13  1.421
C13#C14  1.214
C14-S15  1.677
S15-C16  1.809
C12:C3   1.412

angle      value (degrees)
C1-O2-C3   116.5
O2-C3-C4   124.9
O2-C3-C12  116.0
C4-C3-C12  119.0
C3-C4-N5   122.2
C4-N5-C6   118.6
N5-C6-Cl7  115.9
N5-C6-C8   125.2
Cl7-C6-C8  118.9
C6-C8-N9   119.5
C6-C8-C12  115.9
N9-C8-C12  124.6
C8-N9-C10  119.6
C8-N9-C11  116.1

### COc1cnc(Cl)nc1OC[C@@H]1COCS1

bond     length (Å)
C1-O2    1.419
O2-C3    1.348
C3:C4    1.376
C4:N5    1.353
N5:C6    1.306
C6-Cl7   1.727
C6:N8    1.337
N8:C9    1.315
C9-O10   1.329
O10-C11  1.442
C11-C12  1.518
C12-C13  1.525
C13-O14  1.417
O14-C15  1.399
C15-S16  1.842
C9:C3    1.416
S16-C12  1.817

angle       value (degrees)
C1-O2-C3    115.9
O2-C3-C4    127.0
O2-C3-C9    117.1
C4-C3-C9    115.9
C3-C4-N5    122.6
C4-N5-C6    115.4
N5-C6-Cl7   116.9
N5-C6-N8    128.1
Cl7-C6-N8   115.0
C6-N8-C9    116.2
N8-C9-O10   121.0
N8-C9-C3    121.9
O10-C9-C3   117.0
C9-O10-C11  117.1